Calculated heats of reaction (isolated molecules, 298.15 K, ±0.6 kcal/mol)

reaction                                                                     type                                                            heat of reaction (kcal/mol)  Gibbs energy of reaction (kcal/mol)
CCC(C)C(C)C -> isopropylcyclobutane, CC(C)C1CCC1 + hydrogen, [H][H]          reverse of the opening of the four-membered ring with hydrogen  32.5                         25.1
CC(C)C1CCC1C(N)=O -> CC(C)C1CCC1C#N + water, O                               reverse of the addition of water to the C≡N bond                16.8                         5.9
CC(C)C1C(Cl)CC1CN + hydrogen chloride, Cl -> CC(C)C1CCC1CN + chlorine, ClCl  reverse of the chlorination of a saturated carbon               32.0                         31.1
CCC(C)CC -> CC1CCC1C + hydrogen, [H][H]                                      reverse of the opening of the four-membered ring with hydrogen  31.7                         25.1
CCCCCC(N)=O -> CC1CCC1C(N)=O + hydrogen, [H][H]                              reverse of the opening of the four-membered ring with hydrogen  31.4                         24.4
CC1CCC1C + carbon dioxide, O=C=O -> CC1CCC1CC(=O)O                           reverse of the loss of carbon dioxide                           6.3                          16.5
CCC1CCC1(Cl)C#N + hydrogen chloride, Cl -> CCC1CCC1C#N + chlorine, ClCl      reverse of the chlorination of a saturated carbon               27.3                         26.5
CP(C)C1CCC1CCCl + hydrogen chloride, Cl -> CCC1CCC1P(C)C + chlorine, ClCl    reverse of the chlorination of a saturated carbon               29.1                         28.1